A relaxed molecule: calculated positions (Å); atoms in the order of the SMILES, hydrogens last

atom	x (Å)	y (Å)	z (Å)
C1	1.528	-3.303	-1.132
C2	1.601	-1.959	-1.787
O3	2.204	-1.689	-2.786
O4	0.866	-1.054	-1.078
C5	0.824	0.236	-1.566
C6	0.135	1.174	-0.909
C7	-0.604	0.952	0.319
C8	-1.294	1.914	0.948
C9	-2.050	1.687	2.214
O10	-1.586	2.521	3.269
H11	0.491	-3.631	-1.089
H12	2.121	-4.010	-1.699
H13	1.896	-3.233	-0.111
H14	1.372	0.399	-2.479
H15	0.134	2.166	-1.339
H16	-0.592	-0.049	0.732
H17	-1.306	2.923	0.549
H18	-3.100	1.947	2.089
H19	-1.996	0.632	2.495
H20	-0.642	2.375	3.359

Bonds of each atom but hydrogen, with their lengths:
C1: C2 1.497, H11 1.088, H12 1.083, H13 1.088
C2: C1 1.497, O3 1.198, O4 1.365
O3: C2 1.198
O4: C2 1.365, C5 1.380
C5: O4 1.380, C6 1.336, H14 1.077
C6: C5 1.336, C7 1.450, H15 1.081
C7: C6 1.450, C8 1.341, H16 1.083
C8: C7 1.341, C9 1.492, H17 1.085
C9: C8 1.492, O10 1.423, H18 1.089, H19 1.093
O10: C9 1.423, H20 0.959

Double bonds: C2=O3, C5=C6, C7=C8

SMILES: CC(=O)O/C=C\C=C\CO